Electron affinities of radicals, calculated (gas phase, 298.15 K, machine-learned potential, ±2 kJ/mol):

{"radical": "C[C](CCCc1ccccc1)C(N)=O", "anion": "C[C-](CCCc1ccccc1)C(N)=O", "electron_affinity_kj_per_mol": 136}
{"radical": "CC(CCCc1ccccc1)C([NH])=O", "anion": "CC(CCCc1ccccc1)C([NH-])=O", "electron_affinity_kj_per_mol": 289}